Reaction energies, computed (isolated molecules, 298.15 K, ±2 to 4 kJ/mol):

reaction: type | ΔH (kJ/mol) | ΔG (kJ/mol)
O=[N+]([O-])c1ccc(COB(O)O)cc1 + methane, C -> COB(O)O + Cc1ccc([N+](=O)[O-])cc1: exchange of groups with methane | 15.0 | -0.4
O=[N+]([O-])c1ccc(COB(O)O)cc1 + nitric acid, O[N+](=O)[O-] -> O=[N+]([O-])c1ccc(COB(O)O)cc1[N+](=O)[O-] + water, O: nitration of the aromatic ring with nitric acid | -80.9 | -73.7
O=[N+]([O-])c1ccc(COB(O)O)cc1 + nitric acid, O[N+](=O)[O-] -> O=[N+]([O-])c1ccc(COB(O)O)c([N+](=O)[O-])c1 + water, O: nitration of the aromatic ring with nitric acid | -107.6 | -100.1
O=[N+]([O-])c1ccc(COB(O)O)cc1 + chlorine, ClCl -> O=[N+]([O-])c1ccc(COB(O)O)c(Cl)c1 + hydrogen chloride, Cl: chlorination of the aromatic ring | -119.7 | -116.6
O=[N+]([O-])c1ccc(COB(O)O)cc1 + 3 hydrogen, [H][H] -> Nc1ccc(COB(O)O)cc1 + 2 water, O: reduction of the nitro group with hydrogen | -458.0 | -445.2
O=[N+]([O-])c1ccc(COB(O)O)cc1 + chlorine, ClCl -> O=[N+]([O-])c1ccc(C(Cl)OB(O)O)cc1 + hydrogen chloride, Cl: chlorination of a saturated carbon | -129.1 | -127.0
O=[N+]([O-])c1ccc(COB(O)O)cc1 + chlorine, ClCl -> O=[N+]([O-])c1ccc(COB(O)O)cc1Cl + hydrogen chloride, Cl: chlorination of the aromatic ring | -93.2 | -90.4
FC(F)(F)c1ccccc1Cc1ccccc1 + chlorine, ClCl -> FC(F)(F)c1cccc(Cl)c1Cc1ccccc1 + hydrogen chloride, Cl: chlorination of the aromatic ring | -119.2 | -114.8
FC(F)(F)c1ccccc1Cc1ccccc1 + methane, C -> Cc1ccccc1Cc1ccccc1 + fluoroform, FC(F)F: exchange of groups with methane | 16.3 | 7.4
FC(F)(F)c1ccccc1Cc1ccccc1 + chlorine, ClCl -> FC(F)(F)c1ccccc1Cc1ccc(Cl)cc1 + hydrogen chloride, Cl: chlorination of the aromatic ring | -122.5 | -118.7
FC(F)(F)c1ccccc1Cc1ccccc1 + methane, C -> toluene, Cc1ccccc1 + Cc1ccccc1C(F)(F)F: exchange of groups with methane | 8.4 | -6.1
FC(F)(F)c1ccccc1Cc1ccccc1 + nitric acid, O[N+](=O)[O-] -> O=[N+]([O-])c1cccc(Cc2ccccc2)c1C(F)(F)F + water, O: nitration of the aromatic ring with nitric acid | -85.1 | -77.6
FC(F)(F)c1ccccc1Cc1ccccc1 + nitric acid, O[N+](=O)[O-] -> O=[N+]([O-])c1ccc(Cc2ccccc2C(F)(F)F)cc1 + water, O: nitration of the aromatic ring with nitric acid | -128.0 | -120.3
FC(F)(F)c1ccccc1Cc1ccccc1 + chlorine, ClCl -> FC(F)(F)c1ccccc1C(Cl)c1ccccc1 + hydrogen chloride, Cl: chlorination of a saturated carbon | -113.1 | -109.2
COC(N)C(=O)OCN(C)C + chlorine, ClCl -> COC(N)C(=O)OCN(C)CCl + hydrogen chloride, Cl: chlorination of a saturated carbon | -127.2 | -124.5
COC(N)C(=O)OCN(C)C + water, O -> CN(C)CO + COC(N)C(=O)O: hydrolysis of the C(=O)-O bond | 21.0 | 12.6
COC(N)C(=O)OCN(C)C + methane, C -> CN(C)COC=O + COC(C)N: exchange of groups with methane | 23.5 | 12.1
COC(N)C(=O)OCN(C)C + chlorine, ClCl -> COC(N)(Cl)C(=O)OCN(C)C + hydrogen chloride, Cl: chlorination of a saturated carbon | -131.5 | -128.9
COC(N)C(=O)OCN(C)C + methane, C -> CC(=O)OCN(C)C + COCN: exchange of groups with methane | 9.6 | -4.9
CC(=O)Nc1cc(O)nc(C(C)C)n1 + water, O -> acetic acid, CC(=O)O + CC(C)c1nc(N)cc(O)n1: hydrolysis of the C(=O)-N bond | 0.8 | -5.0
CC(=O)Nc1cc(O)nc(C(C)C)n1 + chlorine, ClCl -> CC(=O)Nc1nc(C(C)C)nc(O)c1Cl + hydrogen chloride, Cl: chlorination of the aromatic ring | -97.9 | -92.9
CC(=O)Nc1cc(O)nc(C(C)C)n1 + nitric acid, O[N+](=O)[O-] -> CC(=O)Nc1nc(C(C)C)nc(O)c1[N+](=O)[O-] + water, O: nitration of the aromatic ring with nitric acid | -96.1 | -84.4
CC(=O)Nc1cc(O)nc(C(C)C)n1 + methane, C -> ethane, CC + CCc1nc(O)cc(NC(C)=O)n1: exchange of groups with methane | 17.8 | 12.6
CC(=O)Nc1cc(O)nc(C(C)C)n1 + chlorine, ClCl -> CC(C)c1nc(O)cc(NC(=O)CCl)n1 + hydrogen chloride, Cl: chlorination of a saturated carbon | -108.6 | -103.5
CC(=O)Nc1cc(O)nc(C(C)C)n1 + chlorine, ClCl -> CC(=O)Nc1cc(O)nc(C(C)CCl)n1 + hydrogen chloride, Cl: chlorination of a saturated carbon | -120.4 | -116.9
Cc1ccc2ccc(Br)cc2n1 + nitric acid, O[N+](=O)[O-] -> Cc1cc([N+](=O)[O-])c2ccc(Br)cc2n1 + water, O: nitration of the aromatic ring with nitric acid | -104.8 | -98.9
Cc1ccc2ccc(Br)cc2n1 + nitric acid, O[N+](=O)[O-] -> Cc1ccc2ccc(Br)c([N+](=O)[O-])c2n1 + water, O: nitration of the aromatic ring with nitric acid | -92.3 | -87.4
Cc1ccc2ccc(Br)cc2n1 + chlorine, ClCl -> Cc1ccc2ccc(Br)c(Cl)c2n1 + hydrogen chloride, Cl: chlorination of the aromatic ring | -106.8 | -104.1
Cc1ccc2ccc(Br)cc2n1 + hydrogen chloride, Cl -> Cc1ccc2ccc(Cl)cc2n1 + hydrogen bromide, Br: exchange of bromine for chlorine | 4.4 | 4.4
Cc1ccc2ccc(Br)cc2n1 + chlorine, ClCl -> Cc1nc2cc(Br)ccc2cc1Cl + hydrogen chloride, Cl: chlorination of the aromatic ring | -120.6 | -115.8
Cc1ccc2ccc(Br)cc2n1 + chlorine, ClCl -> ClCc1ccc2ccc(Br)cc2n1 + hydrogen chloride, Cl: chlorination of a saturated carbon | -109.9 | -105.4
O=C(O)CCC1CC1 + hydrogen, [H][H] -> CC(C)CCC(=O)O: opening of the three-membered ring with hydrogen | -155.4 | -121.7
O=C(O)CCC1CC1 + hydrogen, [H][H] -> CCCCCC(=O)O: opening of the three-membered ring with hydrogen | -149.9 | -119.4
O=C(O)CCC1CC1 + chlorine, ClCl -> O=C(O)CCC1(Cl)CC1 + hydrogen chloride, Cl: chlorination of a saturated carbon | -128.2 | -123.6
O=C(O)CCC1CC1 + methane, C -> acetic acid, CC(=O)O + ethylcyclopropane, CCC1CC1: exchange of groups with methane | 12.3 | 1.6
O=C(O)CCC1CC1 + methane, C -> CCCC1CC1 + formic acid, O=CO: exchange of groups with methane | 43.1 | 34.7
O=C(O)CCC1CC1 + methanol, CO -> COC(=O)CCC1CC1 + water, O: esterification with methanol | -20.1 | -14.8
O=C(O)CCC1CC1 + chlorine, ClCl -> O=C(O)CC(Cl)C1CC1 + hydrogen chloride, Cl: chlorination of a saturated carbon | -127.3 | -124.4
O=C(O)CCC1CC1 + methylamine, CN -> CNC(=O)CCC1CC1 + water, O: condensation of the acid with methylamine | -26.7 | -24.3